Calculated conformers (gas phase, atoms numbered as in the SMILES, hydrogens last, from a machine-learned potential, ±0.1 kcal/mol)

C=C/C(B(O)O)=C(\Cl)c1nnnc(C(F)(F)F)c1C(F)(F)Cl

| conformer | shape | energy above the lowest (kcal/mol) |
| --- | --- | --- |
| 1 | C1-C2-C3-B4 42°; C2-C3-B4-O5 -172°; C3-B4-O5-H26 -176°; C3-B4-O6-H27 0°; C3-C7-C9-N10 92° | 0.00 |
| 2 | C1-C2-C3-B4 -13°; C2-C3-B4-O5 133°; C3-B4-O5-H26 -7°; C3-B4-O6-H27 -2°; C3-C7-C9-N10 87° | 1.52 |
| 3 | C1-C2-C3-B4 0°; C2-C3-B4-O5 46°; C3-B4-O5-H26 178°; C3-B4-O6-H27 -178°; C3-C7-C9-N10 54° | 2.89 |
| 4 | C1-C2-C3-B4 -10°; C2-C3-B4-O5 -25°; C3-B4-O5-H26 180°; C3-B4-O6-H27 178°; C3-C7-C9-N10 101° | 3.16 |
| 5 | C1-C2-C3-B4 3°; C2-C3-B4-O5 62°; C3-B4-O5-H26 10°; C3-B4-O6-H27 1°; C3-C7-C9-N10 45° | 3.17 |

C=C(C)C/N=C(\CCc1ccccc1)OC

| conformer | shape | energy above the lowest (kcal/mol) |
| --- | --- | --- |
| 1 | C1-C2-C4-N5 122°; C2-C4-N5-C6 -167°; N5-C6-C7-C8 105°; C6-C7-C8-C9 -64°; C7-C8-C9-C10 88° | 0.00 |
| 2 | C1-C2-C4-N5 -137°; C2-C4-N5-C6 81°; N5-C6-C7-C8 -130°; C6-C7-C8-C9 58°; C7-C8-C9-C10 81° | 0.01 |
| 3 | C1-C2-C4-N5 -127°; C2-C4-N5-C6 93°; N5-C6-C7-C8 103°; C6-C7-C8-C9 -67°; C7-C8-C9-C10 88° | 0.37 |
| 4 | C1-C2-C4-N5 0°; C2-C4-N5-C6 83°; N5-C6-C7-C8 -120°; C6-C7-C8-C9 174°; C7-C8-C9-C10 94° | 0.97 |
| 5 | C1-C2-C4-N5 -6°; C2-C4-N5-C6 92°; N5-C6-C7-C8 93°; C6-C7-C8-C9 178°; C7-C8-C9-C10 -90° | 1.13 |